Proton affinities, computed (isolated molecules, 298.15 K, machine-learned potential, ±0.5 kcal/mol)

**CC(=O)C(O)C(=O)OCCO**

{"ion_formed": "CC(=O)C(O)C(=[OH+])OCCO", "atom": "O", "proton_affinity_kcal_per_mol": 203.9}
{"ion_formed": "CC(=O)C(O)C(=O)OCC[OH2+]", "atom": "O", "proton_affinity_kcal_per_mol": 203.9}
{"ion_formed": "CC(=[OH+])C(O)C(=O)OCCO", "atom": "O", "proton_affinity_kcal_per_mol": 203.2}
{"ion_formed": "CC(=O)C([OH2+])C(=O)OCCO", "atom": "O", "proton_affinity_kcal_per_mol": 199.9}
{"ion_formed": "CC(=O)C(O)C(=O)[OH+]CCO", "atom": "O", "proton_affinity_kcal_per_mol": 188.0}

**CC#CCOC(=O)OC**

{"ion_formed": "CC#CCOC(=[OH+])OC", "atom": "O", "proton_affinity_kcal_per_mol": 201.4}
{"ion_formed": "CC#CC[OH+]C(=O)OC", "atom": "O", "proton_affinity_kcal_per_mol": 181.3}
{"ion_formed": "CC#CCOC(=O)[OH+]C", "atom": "O", "proton_affinity_kcal_per_mol": 178.6}

**Cc1nc(C(N)=O)co1**

{"ion_formed": "Cc1[nH+]c(C(N)=O)co1", "atom": "N", "proton_affinity_kcal_per_mol": 213.5}
{"ion_formed": "Cc1nc(C(N)=[OH+])co1", "atom": "O", "proton_affinity_kcal_per_mol": 212.2}